Conformers, calculated (gas phase, atoms numbered as in the SMILES, hydrogens last, ±0.4 kJ/mol)

CO/C(CCC(C)=O)=N/CBr:

conformer	shape	relative energy (kJ/mol)
1	C1-O2-C3-C4 -179°; O2-C3-C4-C5 -50°; C3-C4-C5-C6 -64°; C4-C5-C6-C7 170°; C3-N9-C10-Br11 76°	0.0
2	C1-O2-C3-C4 178°; O2-C3-C4-C5 -102°; C3-C4-C5-C6 -112°; C4-C5-C6-C7 173°; C3-N9-C10-Br11 -99°	5.7
3	C1-O2-C3-C4 178°; O2-C3-C4-C5 -78°; C3-C4-C5-C6 177°; C4-C5-C6-C7 -175°; C3-N9-C10-Br11 84°	8.2
4	C1-O2-C3-C4 -175°; O2-C3-C4-C5 83°; C3-C4-C5-C6 -62°; C4-C5-C6-C7 -60°; C3-N9-C10-Br11 -82°	11.3
5	C1-O2-C3-C4 -179°; O2-C3-C4-C5 -57°; C3-C4-C5-C6 -67°; C4-C5-C6-C7 171°; C3-N9-C10-Br11 172°	11.9

CO/C(CCC(C)=O)=N\CCC#N:

conformer	shape	relative energy (kJ/mol)
1	C1-O2-C3-C4 16°; O2-C3-C4-C5 -138°; C3-C4-C5-C6 62°; C4-C5-C6-C7 -167°; C3-N9-C10-C11 167°	0.0
2	C1-O2-C3-C4 -12°; O2-C3-C4-C5 179°; C3-C4-C5-C6 -67°; C4-C5-C6-C7 154°; C3-N9-C10-C11 -147°	1.5
3	C1-O2-C3-C4 12°; O2-C3-C4-C5 -136°; C3-C4-C5-C6 62°; C4-C5-C6-C7 -173°; C3-N9-C10-C11 81°	1.5
4	C1-O2-C3-C4 -28°; O2-C3-C4-C5 -175°; C3-C4-C5-C6 -67°; C4-C5-C6-C7 148°; C3-N9-C10-C11 -94°	4.0
5	C1-O2-C3-C4 4°; O2-C3-C4-C5 -173°; C3-C4-C5-C6 66°; C4-C5-C6-C7 -153°; C3-N9-C10-C11 83°	5.2

CO/C(CCC(C)=O)=N\CCc1ccccc1:

conformer	shape	relative energy (kJ/mol)
1	C1-O2-C3-C4 15°; O2-C3-C4-C5 -140°; C3-C4-C5-C6 63°; C4-C5-C6-C7 -164°; C3-N9-C10-C11 174°	0.0
2	C1-O2-C3-C4 -6°; O2-C3-C4-C5 176°; C3-C4-C5-C6 -68°; C4-C5-C6-C7 148°; C3-N9-C10-C11 169°	2.3
3	C1-O2-C3-C4 7°; O2-C3-C4-C5 -176°; C3-C4-C5-C6 66°; C4-C5-C6-C7 -146°; C3-N9-C10-C11 179°	3.0
4	C1-O2-C3-C4 -11°; O2-C3-C4-C5 -178°; C3-C4-C5-C6 -67°; C4-C5-C6-C7 147°; C3-N9-C10-C11 -160°	3.4
5	C1-O2-C3-C4 3°; O2-C3-C4-C5 -176°; C3-C4-C5-C6 180°; C4-C5-C6-C7 -177°; C3-N9-C10-C11 -80°	9.9

CO/C(CCC(C)=O)=N/CN:

conformer	shape	relative energy (kJ/mol)
1	C1-O2-C3-C4 -180°; O2-C3-C4-C5 -47°; C3-C4-C5-C6 -65°; C4-C5-C6-C7 167°; C3-N9-C10-N11 -99°; hydrogen bond N11-H···O8 2.27 Å	0.0
2	C1-O2-C3-C4 179°; O2-C3-C4-C5 52°; C3-C4-C5-C6 65°; C4-C5-C6-C7 -168°; C3-N9-C10-N11 168°	3.9
3	C1-O2-C3-C4 178°; O2-C3-C4-C5 -80°; C3-C4-C5-C6 179°; C4-C5-C6-C7 -178°; C3-N9-C10-N11 -177°	7.5
4	C1-O2-C3-C4 180°; O2-C3-C4-C5 2°; C3-C4-C5-C6 179°; C4-C5-C6-C7 179°; C3-N9-C10-N11 -179°	8.6
5	C1-O2-C3-C4 -175°; O2-C3-C4-C5 91°; C3-C4-C5-C6 -62°; C4-C5-C6-C7 -59°; C3-N9-C10-N11 -165°	12.3